A distorted molecule, calculated positions (bohr) and forces (hartree/bohr, ±0.00018). Atoms in the order of the SMILES, hydrogens last

# O=C(O)CC(=O)/N=C/C(F)F

Energy above the relaxed shape: 0.1144 hartree

Positions:
O1 2.652 -1.977 1.732
C2 0.993 -2.367 3.067
O3 1.182 -2.177 5.372
C4 -1.866 -1.846 2.506
C5 -2.230 -1.276 -0.364
O6 -3.070 -3.028 -1.859
N7 -1.776 0.964 -1.367
C8 0.427 1.009 -2.684
C9 0.954 3.891 -3.814
F10 1.353 3.653 -6.222
F11 3.351 4.573 -2.867
H12 2.719 -2.236 6.026
H13 -2.678 -0.121 3.133
H14 -3.031 -3.404 2.982
H15 1.447 -0.507 -3.273
H16 -0.160 5.492 -3.097

Forces:
O1 0.0893 -0.0093 -0.0991
C2 -0.1100 0.0592 -0.0292
O3 -0.0913 -0.0168 0.1172
C4 0.0107 -0.0006 -0.0727
C5 -0.0471 -0.1513 -0.0355
O6 0.0258 0.0553 0.0560
N7 0.1014 0.0467 -0.0371
C8 -0.1187 0.1273 0.0295
C9 0.0502 -0.0496 0.0605
F10 -0.0144 0.0075 -0.0375
F11 -0.0108 -0.0061 0.0020
H12 0.0983 -0.0029 0.0313
H13 0.0083 0.0143 0.0349
H14 -0.0110 -0.0137 0.0035
H15 0.0345 -0.0435 -0.0095
H16 -0.0152 -0.0166 -0.0144

Bond to hydrogen, length, relaxed length, force on H away from its neighbour:
O3–H12 1.671 1.825 0.1027
C4–H13 2.007 2.056 0.0198
C4–H14 2.003 2.055 0.0179
C8–H15 1.920 2.057 0.0556
C9–H16 2.078 2.054 -0.0096